Bonds broken and formed, calculated (gas phase, 298.15 K, bond dissociation enthalpies in kcal/mol, machine-learned potential, ±0.6 kcal/mol)

COc1nc(C(C)=O)cs1 + methane (C) → ethane (CC) + COc1nc(C=O)cs1; broken C-C in COc1nc(C(C)=O)cs1 87.6, C-H in methane (C) 104.7; formed C-C in ethane (CC) 90.0, C-H in COc1nc(C=O)cs1 92.0; ΔH 192.3 - 182.0 = 10.3 kcal/mol

CN=C(C)c1ccc(C#N)cc1 + hydrogen peroxide (OO) → CC(=NO)c1ccc(C#N)cc1 + methanol (CO); broken N-C in CN=C(C)c1ccc(C#N)cc1 73.8, O-O in hydrogen peroxide (OO) 50.1; formed N-O in CC(=NO)c1ccc(C#N)cc1 63.1, C-O in methanol (CO) 91.8; ΔH 123.9 - 154.9 = -31.0 kcal/mol

CSCC(=O)C(=O)Cc1ccc([N+](=O)[O-])cc1 + chloromethane (CCl) → CSCC(C)=O + O=C(Cl)Cc1ccc([N+](=O)[O-])cc1; broken C-C in CSCC(=O)C(=O)Cc1ccc([N+](=O)[O-])cc1 76.9, C-Cl in chloromethane (CCl) 83.6; formed C-C in CSCC(C)=O 85.3, C-Cl in O=C(Cl)Cc1ccc([N+](=O)[O-])cc1 83.6; ΔH 160.5 - 168.9 = -8.4 kcal/mol

CC(=O)OC(N)(N)C1Cc2cn[nH]c2C(Cl)C1(O)C(=O)O + ammonia (N) → acetamide (CC(N)=O) + NC(N)(O)C1Cc2cn[nH]c2C(Cl)C1(O)C(=O)O; broken C-O in CC(=O)OC(N)(N)C1Cc2cn[nH]c2C(Cl)C1(O)C(=O)O 98.5, N-H in ammonia (N) 107.2; formed C-N in acetamide (CC(N)=O) 98.0, O-H in NC(N)(O)C1Cc2cn[nH]c2C(Cl)C1(O)C(=O)O 108.4; ΔH 205.7 - 206.4 = -0.7 kcal/mol